# Computed isomers (gas phase, 298.15 K)

## C13H13ClO2 (±1.1 kJ/mol)

isomer: enthalpy above the lowest of these (kJ/mol)
C=C(C)[C@@H](O)/C=C\C(=O)c1ccc(Cl)cc1: 3.6
C=C(C)[C@@H](O)/C=C/C(=O)c1ccc(Cl)cc1: 0.0

## C11H11F3 (±1 kJ/mol)

Fc1ccc([C@@H]2CC[C@@H]2C(F)F)cc1: 7.4
Fc1ccc([C@@H]2CC[C@H]2C(F)F)cc1: 0.0

## C17H13N5O (±4 kJ/mol)

c1cc2cc3ccc(O[C@@H]4CCc5nc[nH]c54)cc3nc2nn1: 77.6
CC(=O)c1cc(/C=N/c2cc(C#N)cn2C)c2cncnc2c1: 0.0
C#Cc1cccc2cccc(CNc3nnncc3/C=N/O)c12: 378.2
N#Cc1nnc(/N=C/c2ccc(CCO)cc2)c2cccnc12: 98.1

## C16H21N3O (±1.3 kJ/mol)

Cc1cc2cc(/C=C\O)cc(NCN)c2nc1C(C)C: 0.8
Cc1cc2cc(/C=C/O)cc(NCN)c2nc1C(C)C: 0.0

## C10H19NO2 (±1 kJ/mol)

CC(=O)[C@@H]1NCCC[C@]1(C)CCO: 6.9
CC(=O)[C@@H]1NCCC[C@@]1(C)CCO: 0.0

## C4H8O4S (±0.8 kJ/mol)

CS(=O)(=O)/C=C(/O)CO: 22.1
CS(=O)(=O)/C=C(\O)CO: 0.0